Computed vibrations (isolated molecules, harmonic)

**CC(C)[C@]12CC[C@H](/C=N\c3nnno3)C[C@H]1OCOC2, C13H20N4O3**

Frequencies (harmonic, cm-1): 25, 32, 45, 62, 79, 107, 134, 184, 184, 206, 218, 234, 244, 270, 286, 324, 340, 360, 386, 403, 416, 423, 463, 481, 531, 552, 572, 614, 640, 680, 698, 731, 736, 747, 800, 827, 843, 897, 926, 929, 941, 964, 968, 976, 981, 990, 1018, 1029, 1045, 1055, 1071, 1087, 1098, 1112, 1119, 1138, 1150, 1167, 1182, 1197, 1200, 1211, 1249, 1270, 1277, 1292, 1313, 1323, 1337, 1353, 1356, 1358, 1366, 1380, 1395, 1403, 1405, 1410, 1413, 1419, 1432, 1433, 1444, 1478, 1489, 1496, 1499, 1500, 1511, 1518, 1526, 1537, 1552, 1717, 3012, 3014, 3018, 3023, 3030, 3033, 3042, 3044, 3050, 3073, 3075, 3088, 3091, 3098, 3102, 3106, 3112, 3120, 3122, 3132
Zero-point energy: 886 kJ/mol
Entropy at 298.15 K (vibrations below 60 cm^-1 counted as 60): 568.4 J/(mol K)
Rotational constants (GHz): 0.696, 0.183, 0.169

**CC(C)[C@]12CC[C@H](/C=N\c3nnno3)C[C@@H]1OCOC2, C13H20N4O3**

Frequencies (harmonic, cm-1): 26, 32, 44, 55, 88, 126, 161, 190, 208, 218, 237, 262, 281, 286, 321, 329, 357, 361, 389, 415, 421, 438, 464, 473, 526, 555, 581, 589, 632, 665, 680, 703, 735, 744, 794, 817, 874, 898, 930, 943, 946, 956, 970, 977, 990, 1011, 1017, 1031, 1046, 1054, 1078, 1094, 1101, 1108, 1112, 1139, 1150, 1173, 1187, 1204, 1215, 1221, 1225, 1267, 1281, 1296, 1318, 1330, 1345, 1354, 1356, 1360, 1371, 1380, 1388, 1398, 1408, 1413, 1417, 1427, 1431, 1433, 1442, 1488, 1494, 1498, 1504, 1506, 1512, 1518, 1521, 1528, 1551, 1716, 2918, 2951, 2974, 3025, 3031, 3038, 3043, 3046, 3049, 3061, 3088, 3096, 3099, 3109, 3111, 3118, 3120, 3126, 3150, 3152
Zero-point energy: 888 kJ/mol
Entropy at 298.15 K (vibrations below 60 cm^-1 counted as 60): 559.4 J/(mol K)
Rotational constants (GHz): 0.755, 0.169, 0.163

**NC(=O)CNc1cccc(CO)c1, C9H12N2O2**

Frequencies (harmonic, cm-1): 32, 45, 52, 74, 146, 182, 203, 281, 314, 319, 332, 367, 417, 452, 496, 519, 530, 553, 580, 630, 671, 686, 709, 757, 793, 872, 885, 896, 936, 987, 997, 1010, 1021, 1068, 1100, 1121, 1131, 1191, 1202, 1211, 1262, 1284, 1343, 1352, 1361, 1374, 1386, 1419, 1451, 1478, 1511, 1527, 1542, 1600, 1643, 1662, 1773, 3027, 3044, 3090, 3109, 3171, 3179, 3193, 3206, 3594, 3613, 3737, 3832
Zero-point energy: 542 kJ/mol
Entropy at 298.15 K (vibrations below 60 cm^-1 counted as 60): 469.1 J/(mol K)
Rotational constants (GHz): 1.855, 0.380, 0.344

**C[C@H]1c2nc(Cl)[nH]c2[C@H]1C(=O)C(=O)C(C)(C)C, C12H15ClN2O2**

Frequencies (harmonic, cm-1): 24, 34, 46, 63, 98, 121, 169, 176, 192, 210, 218, 229, 255, 256, 279, 300, 303, 345, 351, 360, 378, 412, 431, 496, 514, 528, 565, 610, 681, 694, 699, 755, 766, 828, 846, 873, 958, 962, 968, 972, 983, 1028, 1041, 1053, 1065, 1089, 1120, 1150, 1154, 1214, 1234, 1244, 1266, 1272, 1325, 1337, 1370, 1379, 1397, 1404, 1415, 1430, 1446, 1484, 1491, 1493, 1497, 1500, 1503, 1508, 1511, 1532, 1640, 1738, 1754, 3033, 3037, 3039, 3042, 3061, 3072, 3106, 3110, 3117, 3117, 3128, 3133, 3134, 3147, 3663
Zero-point energy: 670 kJ/mol
Entropy at 298.15 K (vibrations below 60 cm^-1 counted as 60): 558.4 J/(mol K)
Rotational constants (GHz): 0.703, 0.262, 0.218

**C[C@H]1c2nc(Cl)[nH]c2[C@@H]1C(=O)C(=O)C(C)(C)C, C12H15ClN2O2**

Frequencies (harmonic, cm-1): 17, 21, 30, 75, 89, 114, 164, 168, 182, 199, 222, 228, 243, 247, 280, 287, 309, 313, 350, 366, 383, 405, 462, 476, 492, 538, 552, 628, 676, 692, 715, 744, 779, 831, 868, 869, 958, 961, 962, 971, 971, 1025, 1042, 1055, 1067, 1098, 1111, 1157, 1180, 1195, 1211, 1240, 1263, 1304, 1323, 1339, 1370, 1384, 1397, 1404, 1414, 1430, 1453, 1484, 1492, 1494, 1498, 1502, 1504, 1509, 1511, 1532, 1644, 1741, 1756, 3034, 3035, 3037, 3039, 3043, 3089, 3105, 3108, 3119, 3120, 3124, 3131, 3142, 3150, 3675
Zero-point energy: 669 kJ/mol
Entropy at 298.15 K (vibrations below 60 cm^-1 counted as 60): 561.3 J/(mol K)
Rotational constants (GHz): 0.957, 0.203, 0.184